Calculated conformers (gas phase, atoms numbered as in the SMILES, hydrogens last, from a machine-learned potential, ±0.1 kcal/mol)

C=C(/C=C\c1ccccc1)Cc1ccccc1:

conformer: shape | relative energy (kcal/mol)
1: C1-C2-C3-C4 -174°; C3-C4-C5-C6 -124°; C1-C2-C11-C12 -119°; C2-C11-C12-C13 27° | 0.00
2: C1-C2-C3-C4 -168°; C3-C4-C5-C6 54°; C1-C2-C11-C12 -122°; C2-C11-C12-C13 -149° | 0.06
3: C1-C2-C3-C4 -161°; C3-C4-C5-C6 -135°; C1-C2-C11-C12 -119°; C2-C11-C12-C13 -131° | 0.12
4: C1-C2-C3-C4 -54°; C3-C4-C5-C6 140°; C1-C2-C11-C12 107°; C2-C11-C12-C13 87° | 0.70

O=C(O)[C@H]1C[C@H]2CCC[C@@H]1C2:

1: O1-C2-O3-H12 0°; O1-C2-C4-C5 -5°; C5 on C6 axial; C4 on C10 axial | 0.00
2: O1-C2-O3-H12 -1°; O1-C2-C4-C5 -151°; C5 on C6 axial; C4 on C10 axial | 1.28
3: O1-C2-O3-H12 -179°; O1-C2-C4-C5 -1°; C5 on C6 axial; C4 on C10 axial | 4.50
4: O1-C2-O3-H12 0°; O1-C2-C4-C5 -6° | 5.69
5: O1-C2-O3-H12 179°; O1-C2-C4-C5 -148°; C5 on C6 axial; C4 on C10 axial | 5.77

O=C(O)[C@H]1C[C@@H]2CCC[C@H]1C2:

1: O1-C2-O3-H12 -1°; O1-C2-C4-C5 -22°; C5 on C6 axial; C4 on C10 axial | 0.00
2: O1-C2-O3-H12 0°; O1-C2-C4-C5 127°; C5 on C6 axial; C4 on C10 axial | 1.31
3: O1-C2-O3-H12 -180°; O1-C2-C4-C5 -14°; C5 on C6 axial; C4 on C10 axial | 4.71
4: O1-C2-O3-H12 -1°; O1-C2-C4-C5 -26° | 5.99
5: O1-C2-O3-H12 -180°; O1-C2-C4-C5 131°; C5 on C6 axial; C4 on C10 axial | 6.85

[O-]/[O+]=C/CCO:

1: O2-C3-C4-C5 120°; C3-C4-C5-O6 61°; C4-C5-O6-H12 -177° | 0.00
2: O2-C3-C4-C5 -126°; C3-C4-C5-O6 -60°; C4-C5-O6-H12 -77° | 0.89
3: O2-C3-C4-C5 -108°; C3-C4-C5-O6 -62°; C4-C5-O6-H12 95° | 1.17
4: O2-C3-C4-C5 -110°; C3-C4-C5-O6 -174°; C4-C5-O6-H12 -72° | 1.33

C(=N/c1ccnc2ccccc12)/[C@H]1C[C@@H]2CCC[C@@H]2C1:

1: C1-N2-C3-C4 -95°; N2-C1-C13-C14 127° | 0.00
2: C1-N2-C3-C4 -97°; N2-C1-C13-C14 124° | 1.00
3: C1-N2-C3-C4 -83°; N2-C1-C13-C14 109° | 1.98

C(=N/c1ccnc2ccccc12)/[C@@H]1C[C@@H]2CCC[C@@H]2C1:

1: C1-N2-C3-C4 89°; N2-C1-C13-C14 -121° | 0.00
2: C1-N2-C3-C4 95°; N2-C1-C13-C14 -133° | 1.35
3: C1-N2-C3-C4 -98°; N2-C1-C13-C14 -127° | 1.39
4: C1-N2-C3-C4 91°; N2-C1-C13-C14 -140° | 1.57